Reaction enthalpies from bond strengths, calculated (gas phase, 298.15 K, bond dissociation enthalpies in kJ/mol, machine-learned potential, ±2 kJ/mol):

COCC=NCBr + methane (C) → CC=NCBr + dimethyl ether (COC): ΔH 11.4 kJ/mol
  broken: C-C in COCC=NCBr 364.0, C-H in methane (C) 438.0
  formed: C-C in CC=NCBr 388.6, C-H in dimethyl ether (COC) 402.0

COCC=NCC(C)=O + hydrogen peroxide (OO) → COCC(O)=NCC(C)=O + water (O): ΔH -329.5 kJ/mol
  broken: C-H in COCC=NCC(C)=O 408.0, O-O in hydrogen peroxide (OO) 209.5
  formed: C-O in COCC(O)=NCC(C)=O 450.6, H-O in water (O) 496.4

COCC=NCCO + ammonia (N) → CON + CC=NCCO: ΔH 141.1 kJ/mol
  broken: O-C in COCC=NCCO 304.5, N-H in ammonia (N) 448.6
  formed: O-N in CON 231.3, C-H in CC=NCCO 380.7